Molecules in contact, calculated (isolated molecules, best geometry found, against the relaxed molecules far apart, from a machine-learned potential, ±0.4 kJ/mol):

pair: energy gained on contact (kJ/mol)
C=C[SiH2]C with F (hydrogen fluoride): 20
CCCC (butane) with CN(C)C (trimethylamine): 12
N/N=C/F with CNC (dimethylamine): 29
O=CCN=C=S with C#C (acetylene): 14